## Calculated geometry (gas phase, Å, at the energy minimum)

32
C9H11N5O4S3
S -0.265 -2.856 -0.551
H -1.860 -0.571 -0.084
C -1.042 3.175 -1.316
H -2.961 2.359 -0.938
C 1.527 0.041 1.684
H 0.644 1.134 -2.561
H 0.901 -4.406 0.541
C 3.325 -1.835 1.720
N -2.000 2.317 -0.628
N 2.706 0.284 2.317
H -1.018 0.491 -2.460
H -1.281 4.232 -1.210
O -1.316 3.238 1.621
H -0.774 -4.734 0.494
H -0.276 0.796 -4.037
C 0.551 1.071 1.669
O -1.651 -2.865 -0.887
C -0.909 -0.408 0.403
N 2.223 -2.162 1.086
N 3.608 -0.651 2.332
S -0.998 2.823 -3.075
N -0.041 -4.042 0.541
C -0.635 0.832 1.040
O -3.116 1.529 1.393
C 1.284 -1.192 1.050
H 0.761 2.017 2.149
C -0.347 1.145 -3.011
H 4.114 -2.570 1.780
S -1.874 2.092 0.979
H -0.060 3.001 -0.877
C 0.037 -1.392 0.392
O 0.742 -2.894 -1.557

Structure: CSCNS(=O)(=O)c1cc(S(N)(=O)=O)c2ncnnc2c1

34
C12H10ClN5O5S
C 3.134 2.186 -2.487
H 1.491 3.792 -0.637
C 0.983 1.915 -1.493
H -2.687 -0.280 1.436
C -1.072 -2.551 2.369
C 2.331 3.493 -2.638
O 1.121 0.101 1.737
S -1.369 -0.902 -0.357
O -0.162 -3.292 2.626
C 0.038 -0.038 -0.995
C -0.893 -1.027 2.374
N 2.192 -0.099 -1.995
H -1.272 0.795 1.279
N -4.502 -3.414 1.839
C 2.100 1.219 -1.995
H 3.609 1.853 -3.407
C 0.603 -0.706 2.461
H 1.904 3.534 -3.640
O -2.596 -4.400 2.006
H 1.146 -1.237 3.251
O -0.990 -2.286 -0.206
N -3.556 -2.435 2.048
C 1.129 -0.740 -1.475
C 1.186 3.395 -1.609
N -0.065 1.295 -0.987
C -1.610 -0.240 1.290
H 3.915 2.285 -1.728
Cl -1.534 -0.501 3.973
O -2.514 -0.544 -1.129
H 1.152 -1.819 -1.442
H 0.280 3.916 -1.910
N -3.990 -4.553 1.807
H 2.943 4.380 -2.500
C -2.445 -3.096 2.134

Structure: O=C[C@@](Cl)(CS(=O)(=O)c1cnc2c(n1)CCC2)C(=O)c1nnno1

33
C13H12N4O4
H 1.219 -1.344 -1.898
N -3.559 -1.600 1.937
H 1.128 -1.085 1.143
C -3.370 -0.289 -0.146
C -1.404 -1.057 1.016
N -2.007 -4.466 2.240
C -0.576 -0.483 0.057
C 1.653 0.636 0.042
N 3.948 3.236 -1.003
C -2.564 0.325 -1.088
H 1.944 3.744 1.034
H -0.973 -1.596 1.850
C -2.875 -3.773 1.900
C 2.699 1.038 -0.754
H -4.514 -1.258 1.904
O -3.838 -3.024 1.479
H -2.985 0.878 -1.914
N 1.285 1.714 0.818
C 2.945 2.395 -0.423
C 2.063 2.794 0.547
O 4.659 2.746 -1.870
C -2.790 -0.971 0.920
H 0.917 -2.633 -0.734
H 0.512 1.708 1.460
C 1.424 -1.682 -0.882
H 0.467 0.883 -1.740
C -1.176 0.229 -0.996
C 0.925 -0.672 0.152
H 2.496 -1.842 -0.780
O -0.470 0.845 -1.973
H 3.239 0.450 -1.474
H -4.448 -0.234 -0.233
O 4.026 4.389 -0.594

Structure: C[C@@H](c1cc([N+](=O)[O-])c[nH]1)c1cc(NOC#N)ccc1O

22
C5H11N3O2S
C 0.696 -0.246 0.011
H 1.561 -1.994 -0.561
H 2.606 0.849 2.538
C 0.366 -0.565 -1.385
O 2.164 1.852 0.328
H -2.589 1.729 -0.598
C -2.876 0.719 -0.312
H -1.454 -0.843 -2.249
N 0.613 -1.657 -0.406
N -0.993 -0.209 -1.610
C -0.551 0.287 0.664
O 3.223 -0.298 -0.386
S 2.265 0.431 0.388
H 3.194 -0.665 2.089
H -0.695 -0.091 1.674
H -0.499 1.377 0.686
H -1.951 -1.192 0.006
H -3.615 0.357 -1.026
H -3.346 0.749 0.671
C -1.660 -0.182 -0.293
N 2.473 0.029 1.965
H 1.069 -0.436 -2.194

Structure: C[C@@H]1C[C@@]2(S(N)(=O)=O)N[C@H]2N1

32
C11H15N2O2PS
C 0.607 -2.086 -0.889
N -0.920 2.464 0.865
H -0.737 -0.525 1.186
H -2.446 3.069 -0.506
H -2.667 3.049 3.976
O 2.264 1.762 -2.566
P -1.003 -2.568 -0.135
S 2.117 1.258 -1.231
H 0.722 -1.436 -3.055
C -0.513 2.308 -1.319
C -1.454 2.670 -0.401
N 1.524 -1.184 -0.129
H -1.820 -0.270 -0.199
C 0.629 1.866 -0.586
H -1.162 -3.590 2.060
H -0.595 2.369 -2.390
H 0.952 1.738 1.614
H -0.218 -0.361 -1.988
C -0.339 -3.359 1.385
C 1.881 -0.507 -1.375
C -2.155 2.876 3.063
C -1.571 2.685 2.030
O 3.143 1.450 -0.247
H -2.407 -1.146 1.212
H 0.363 -2.701 1.901
C 0.616 -1.058 -2.045
C 0.355 1.970 0.751
H 2.808 -0.843 -1.851
H 0.159 -4.294 1.131
C -1.532 -0.968 0.587
H 1.106 -3.010 -1.202
H 2.294 -1.627 0.354

Structure: C#Cn1ccc(S(=O)(=O)[C@@H]2C[C@H](P(C)C)N2)c1